Geometry (computed, isolated molecules, Å, at the energy minimum):

27
C13H14
H 0.529 0.753 -4.046
C -2.246 -1.192 -4.062
H -2.921 -2.371 -2.400
C 2.003 0.889 5.088
C -0.167 -0.378 -2.361
H -0.157 0.849 4.625
C -0.235 0.077 -3.683
C 0.949 0.061 -1.513
C -0.257 0.536 1.989
C -1.267 -0.317 -4.523
H 1.996 1.836 5.629
H 1.983 0.096 5.837
H -1.082 -1.679 -0.917
H -1.221 0.315 0.151
H -1.305 0.053 -5.538
H 1.858 0.631 0.260
C 0.828 0.788 4.172
C 0.911 0.628 2.843
H 1.892 0.559 2.389
H 1.897 0.181 -2.026
C -0.261 0.383 0.646
C -2.177 -1.673 -2.759
H -1.214 0.590 2.495
H 2.938 0.816 4.537
C -1.147 -1.273 -1.917
H -3.046 -1.506 -4.717
C 0.918 0.348 -0.196

Structure: C/C=C/C=C\C=C/c1ccccc1

27
C13H14
H 1.602 4.220 1.649
H -1.627 -2.132 0.308
C -1.033 1.188 2.441
C -0.083 2.232 2.115
H 0.515 5.386 2.410
H 1.214 -3.354 -4.685
C -1.251 0.055 1.737
H -0.552 3.459 3.740
H 0.160 0.336 0.106
H 1.200 -0.405 -1.590
H -0.641 -4.548 -3.555
C -0.867 -1.487 -0.122
C 0.067 3.340 2.856
C -0.237 -3.641 -3.127
H -1.572 -3.667 -1.449
H 2.123 -1.281 -3.682
H -1.618 1.345 3.340
C 0.787 -1.310 -2.013
H 1.736 4.579 3.374
C -0.265 -1.970 -1.364
C 1.312 -1.806 -3.196
C 1.034 4.437 2.551
H -1.996 -0.638 2.110
C -0.761 -3.144 -1.940
C 0.803 -2.973 -3.761
C -0.584 -0.335 0.516
H 0.535 2.113 1.232

Structure: C/C=C/C=C\C=C\c1ccccc1

27
C10H12O3S2
C 1.088 1.534 -1.055
O -0.205 -2.862 3.185
C -0.136 -2.245 0.705
H -2.793 -1.635 3.213
C -2.428 -1.914 2.228
H -1.690 -0.099 -2.285
H -1.721 1.307 -1.200
C 0.216 0.816 -1.983
C 0.556 0.522 -3.247
C 2.008 2.422 0.891
H 0.163 1.213 0.882
O -0.325 -0.454 2.594
S -0.667 -1.819 2.317
H -2.774 -1.211 1.475
C -1.152 0.429 -1.495
C -0.388 -1.496 -0.375
H 0.438 -3.154 0.632
C 0.955 1.669 0.307
S 2.510 2.343 -1.612
H 2.083 2.625 1.948
H 1.514 0.804 -3.662
O -1.135 -0.385 -0.310
H 3.807 3.437 0.134
H 0.002 -1.768 -1.350
H -2.712 -2.934 1.987
H -0.133 0.002 -3.896
C 2.920 2.850 -0.030

Structure: C=C(CO/C=C\S(C)(=O)=O)c1cccs1

14
C3H7N3O
N 0.867 -0.352 -1.204
C -1.189 0.759 -0.664
O -1.953 1.170 0.193
H 1.233 -1.974 1.441
N -1.368 0.902 -1.990
C 0.297 -0.171 1.195
C 0.078 0.028 -0.285
H -0.626 -0.563 1.627
H 0.440 0.812 1.644
H 1.890 -0.779 2.322
H -2.165 1.407 -2.327
N 1.476 -0.993 1.428
H -0.657 0.557 -2.611
H 1.676 -0.802 -0.768

Structure: N=C(CN)C(N)=O

29
C11H14N2O2
N -0.840 -1.818 -2.319
C -1.831 0.616 2.033
H 2.852 -0.351 -4.630
C 0.868 -0.131 -2.066
C -0.032 1.616 3.910
C -2.291 1.204 3.211
O 0.098 -0.012 0.687
H 3.102 0.630 -3.170
H 1.568 0.334 -1.368
C 0.071 -1.219 -1.357
H 0.671 1.999 4.636
C 2.353 0.193 -3.834
H -0.317 -2.067 -3.150
H -1.442 0.130 -0.698
C 0.440 1.033 2.746
C -0.461 0.535 1.806
N 1.693 -3.025 -0.322
H -1.244 -2.667 -1.946
C 1.007 -2.209 -0.771
H -1.375 -1.389 0.227
O 1.545 -0.733 -3.140
H 0.161 0.625 -2.427
H -2.541 0.236 1.314
H 1.498 0.949 2.545
H -1.769 2.159 5.059
H -3.356 1.267 3.384
C -0.774 -0.607 -0.245
C -1.403 1.705 4.150
H 1.748 0.995 -4.266

Structure: COC[C@@](N)(C#N)COc1ccccc1

27
C11H14N2
C -3.489 -0.490 0.011
C 0.824 -0.853 0.740
H -5.787 -0.402 -1.172
H 2.629 1.101 1.161
H 5.519 -0.157 -0.326
H 0.253 -1.743 0.975
H -3.232 1.743 -2.513
C -3.897 0.323 -1.048
C -2.936 1.095 -1.698
C 4.383 -0.071 1.444
C -2.158 -0.534 0.399
C -1.605 1.039 -1.308
H 0.833 1.035 -0.185
N -5.251 0.421 -1.392
C 0.240 0.176 0.102
C -1.179 0.217 -0.261
H -0.876 1.642 -1.835
H 6.462 -0.360 1.251
H 4.396 -0.128 2.527
H -4.225 -1.073 0.549
H 3.154 0.227 -0.278
C 3.048 0.154 0.812
H -1.883 -1.147 1.247
C 5.515 -0.205 0.755
N 2.129 -0.896 1.203
H -5.407 0.703 -2.346
H 2.539 -1.816 1.187

Structure: C=CCN/C=C/c1ccc(N)cc1